Calculated conformers (gas phase, atoms numbered as in the SMILES, hydrogens last, from a machine-learned potential, ±0.1 kcal/mol)

**N[C@@H]1CCCC[C@@H]1N**

| conformer | shape | relative energy (kcal/mol) |
| --- | --- | --- |
| 1 | H9-N1-C2-C3 -50°; C6-C7-N8-H21 -170°; N1 on C2 equatorial; N8 on C7 axial | 0.00 |
| 2 | H9-N1-C2-C3 -170°; C6-C7-N8-H21 -57°; N1 on C2 axial; N8 on C7 equatorial | 1.29 |
| 3 | H9-N1-C2-C3 -64°; C6-C7-N8-H21 163° | 5.45 |
| 4 | H9-N1-C2-C3 174°; C6-C7-N8-H21 164° | 5.82 |
| 5 | H9-N1-C2-C3 -180°; C6-C7-N8-H21 -49° | 6.74 |

**N[C@@H]1CCCC[C@H]1N**

| conformer | shape | relative energy (kcal/mol) |
| --- | --- | --- |
| 1 | H9-N1-C2-C3 -67°; C6-C7-N8-H21 -68°; N1 on C2 equatorial; N8 on C7 equatorial | 0.00 |
| 2 | H9-N1-C2-C3 -172°; C6-C7-N8-H21 -168°; N1 on C2 equatorial; N8 on C7 equatorial | 1.02 |
| 3 | H9-N1-C2-C3 -57°; C6-C7-N8-H21 -174°; N1 on C2 axial; N8 on C7 axial | 2.58 |
| 4 | H9-N1-C2-C3 56°; C6-C7-N8-H21 -174°; N1 on C2 axial; N8 on C7 axial | 3.12 |
| 5 | H9-N1-C2-C3 -178°; C6-C7-N8-H21 63°; N1 on C2 axial; N8 on C7 axial | 3.77 |

**N[C@@H]1CCCC[C@H]1S**

| conformer | shape | relative energy (kcal/mol) |
| --- | --- | --- |
| 1 | H9-N1-C2-C3 -60°; C6-C7-S8-H21 57°; N1 on C2 equatorial; S8 on C7 equatorial | 0.00 |
| 2 | H9-N1-C2-C3 52°; C6-C7-S8-H21 164°; N1 on C2 equatorial; S8 on C7 equatorial | 0.89 |
| 3 | H9-N1-C2-C3 -60°; C6-C7-S8-H21 -34°; N1 on C2 equatorial; S8 on C7 equatorial | 2.33 |
| 4 | H9-N1-C2-C3 -55°; C6-C7-S8-H21 -59°; N1 on C2 axial; S8 on C7 axial | 3.17 |
| 5 | H9-N1-C2-C3 -178°; C6-C7-S8-H21 62°; N1 on C2 axial; S8 on C7 axial | 3.50 |

**N[C@@H]1CCCC[C@@H]1[N+](=O)[O-]**

| conformer | shape | relative energy (kcal/mol) |
| --- | --- | --- |
| 1 | H11-N1-C2-C3 177°; C6-C7-N8-O9 155°; N1 on C2 axial; N8 on C7 equatorial | 0.00 |
| 2 | H11-N1-C2-C3 42°; C6-C7-N8-O9 -4°; N1 on C2 axial; N8 on C7 equatorial | 0.97 |
| 3 | H11-N1-C2-C3 178°; C6-C7-N8-O9 131° | 5.10 |
| 4 | H11-N1-C2-C3 -50°; C6-C7-N8-O9 126° | 6.82 |

**N[C@@H]1CCCC[C@@H]1c1ccccc1**

| conformer | shape | relative energy (kcal/mol) |
| --- | --- | --- |
| 1 | H14-N1-C2-C3 -176°; C6-C7-C8-C9 -32°; N1 on C2 axial; C8 on C7 equatorial | 0.00 |
| 2 | H14-N1-C2-C3 179°; C6-C7-C8-C9 -27°; N1 on C2 axial; C8 on C7 equatorial | 0.74 |
| 3 | H14-N1-C2-C3 -74°; C6-C7-C8-C9 131°; N1 on C2 axial; C8 on C7 equatorial | 2.55 |
| 4 | H14-N1-C2-C3 64°; C6-C7-C8-C9 -61°; N1 on C2 equatorial; C8 on C7 axial | 3.37 |
| 5 | H14-N1-C2-C3 177°; C6-C7-C8-C9 61°; N1 on C2 equatorial; C8 on C7 axial | 4.38 |

**N[C@@H]1CCCC[C@H]1c1ccccc1**

| conformer | shape | relative energy (kcal/mol) |
| --- | --- | --- |
| 1 | H14-N1-C2-C3 -178°; C6-C7-C8-C9 62°; N1 on C2 equatorial; C8 on C7 equatorial | 0.00 |
| 2 | H14-N1-C2-C3 -52°; C6-C7-C8-C9 71°; N1 on C2 equatorial; C8 on C7 equatorial | 2.41 |
| 3 | H14-N1-C2-C3 -174°; C6-C7-C8-C9 58°; N1 on C2 axial; C8 on C7 axial | 5.66 |
| 4 | H14-N1-C2-C3 -67°; C6-C7-C8-C9 -125° | 5.95 |
| 5 | H14-N1-C2-C3 178°; C6-C7-C8-C9 59° | 6.95 |